Reaction energies, calculated (isolated molecules, 298.15 K, from a machine-learned potential, ±0.03 eV)

{"reaction": "COc1cc(CN)n[nH]1 + ClCl = COc1cc(C(N)Cl)n[nH]1 + Cl", "type": "chlorination of a saturated carbon", "heat_of_reaction_ev": -1.488, "delta_g_ev": -1.444}
{"reaction": "COc1cc(CN)n[nH]1 + ClCl = COc1[nH]nc(CN)c1Cl + Cl", "type": "chlorination of the aromatic ring", "heat_of_reaction_ev": -1.049, "delta_g_ev": -1.034}
{"reaction": "COc1cc(CN)n[nH]1 + ClCl = NCc1cc(OCCl)[nH]n1 + Cl", "type": "chlorination of a saturated carbon", "heat_of_reaction_ev": -1.256, "delta_g_ev": -1.228}
{"reaction": "COc1cc(CN)n[nH]1 + C = CN + COc1cc(C)n[nH]1", "type": "exchange of groups with methane", "heat_of_reaction_ev": 0.167, "delta_g_ev": 0.082}
{"reaction": "COc1cc(CO)[nH]n1 = COc1cc(C=O)[nH]n1 + [H][H]", "type": "loss of hydrogen from the alcohol", "heat_of_reaction_ev": 0.626, "delta_g_ev": 0.269}
{"reaction": "COc1cc(CO)[nH]n1 + C = CO + COc1cc(C)[nH]n1", "type": "exchange of groups with methane", "heat_of_reaction_ev": 0.194, "delta_g_ev": 0.086}
{"reaction": "COc1cc(CO)[nH]n1 + ClCl = OCc1cc(OCCl)n[nH]1 + Cl", "type": "chlorination of a saturated carbon", "heat_of_reaction_ev": -1.264, "delta_g_ev": -1.245}
{"reaction": "COc1cc(CO)[nH]n1 + ClCl = COc1n[nH]c(CO)c1Cl + Cl", "type": "chlorination of the aromatic ring", "heat_of_reaction_ev": -1.113, "delta_g_ev": -1.099}
{"reaction": "COc1cc(Cc2ccccc2)n[nH]1 + C = COc1cc(C)n[nH]1 + Cc1ccccc1", "type": "exchange of groups with methane", "heat_of_reaction_ev": 0.118, "delta_g_ev": -0.028}
{"reaction": "COc1cc(Cc2ccccc2)n[nH]1 + ClCl = COc1[nH]nc(Cc2ccccc2)c1Cl + Cl", "type": "chlorination of the aromatic ring", "heat_of_reaction_ev": -1.059, "delta_g_ev": -1.033}
{"reaction": "COc1cc(Cc2ccccc2)n[nH]1 + ClCl = COc1cc(Cc2ccccc2Cl)n[nH]1 + Cl", "type": "chlorination of the aromatic ring", "heat_of_reaction_ev": -1.300, "delta_g_ev": -1.260}
{"reaction": "COc1cc(Cc2ccccc2)n[nH]1 + O[N+](=O)[O-] = COc1cc(Cc2cccc([N+](=O)[O-])c2)n[nH]1 + O", "type": "nitration of the aromatic ring with nitric acid", "heat_of_reaction_ev": -1.359, "delta_g_ev": -1.282}
{"reaction": "COc1cc(OC(C)=O)n[nH]1 + C = CC + COc1cc(OC=O)n[nH]1", "type": "exchange of groups with methane", "heat_of_reaction_ev": 0.439, "delta_g_ev": 0.431}
{"reaction": "COc1cc(OC(C)=O)n[nH]1 + ClCl = COc1[nH]nc(OC(C)=O)c1Cl + Cl", "type": "chlorination of the aromatic ring", "heat_of_reaction_ev": -0.989, "delta_g_ev": -0.974}
{"reaction": "COc1cc(OC(C)=O)n[nH]1 + O = CC(=O)O + COc1cc(O)n[nH]1", "type": "hydrolysis of the C(=O)-O bond", "heat_of_reaction_ev": -0.180, "delta_g_ev": -0.237}
{"reaction": "COc1cc(OC(C)=O)n[nH]1 + ClCl = CC(=O)Oc1cc(OCCl)[nH]n1 + Cl", "type": "chlorination of a saturated carbon", "heat_of_reaction_ev": -1.246, "delta_g_ev": -1.213}